Computed enthalpies of homolysis (gas phase, 298.15 K, ±1.9 kJ/mol)

C=C(CF)C1CC1

bond: radicals formed; enthalpy of homolysis (kJ/mol)
- C-H: [CH]=C(CF)C1CC1 + [H]; 470
- C-C: C=[C]CF + [CH]1CC1; 459
- C-H: C=C(CF)C1[CH]C1 + [H]; 456
- C-F: [CH2]C(=C)C1CC1 + [F]; 415
- C-C: C=[C]C1CC1 + [CH2]F; 413
- C-H: C=C(CF)[C]1CC1 + [H]; 404
- C-H: C=C([CH]F)C1CC1 + [H]; 361

C=C(COC)C1CC1

- C-H: [CH]=C(COC)C1CC1 + [H]; 467
- C-C: C=[C]COC + [CH]1CC1; 457
- C-H: C=C(COC)C1[CH]C1 + [H]; 453
- C-H: [CH2]OCC(=C)C1CC1 + [H]; 402
- C-H: C=C(COC)[C]1CC1 + [H]; 402
- C-C: C=[C]C1CC1 + [CH2]OC; 393
- C-O: C=C(C[O])C1CC1 + [CH3]; 350
- C-H: C=C([CH]OC)C1CC1 + [H]; 346
- C-O: [CH2]C(=C)C1CC1 + C[O]; 303

C=C(Cc1ccccc1)C1CC1

- C-H: C=C(Cc1cc[c]cc1)C1CC1 + [H]; 472
- C-H: C=C(Cc1[c]cccc1)C1CC1 + [H]; 471
- C-H: C=C(Cc1c[c]ccc1)C1CC1 + [H]; 471
- C-H: [CH]=C(Cc1ccccc1)C1CC1 + [H]; 469
- C-H: C=C(Cc1ccccc1)C1[CH]C1 + [H]; 455
- C-C: C=[C]Cc1ccccc1 + [CH]1CC1; 453
- C-H: C=C(Cc1ccccc1)[C]1CC1 + [H]; 402
- C-C: [CH2]C(=C)C1CC1 + [c]1ccccc1; 379
- C-C: C=[C]C1CC1 + [CH2]c1ccccc1; 359
- C-H: C=C([CH]c1ccccc1)C1CC1 + [H]; 350